Distorted molecules: calculated positions (Å) and forces (eV/Å, ±0.009); atoms in the order of the SMILES, hydrogens last

C=C(C)c1nccc(OC(F)(F)F)n1

Energy above the relaxed shape: 1.161 eV

C1: at (-0.213, 1.178, -2.227); force (0.326, -2.325, 2.904)
C2: at (-0.108, -0.139, -1.814); force (-1.049, 2.196, -4.791)
C3: at (-0.190, -1.179, -2.978); force (2.550, -1.776, 4.306)
C4: at (-0.050, -0.516, -0.445); force (1.437, -3.042, -0.456)
N5: at (0.127, -1.825, -0.222); force (-0.828, -1.079, 0.127)
C6: at (0.164, -2.277, 1.064); force (-0.075, 3.921, -1.135)
C7: at (0.131, -1.329, 2.055); force (0.571, 1.811, 0.873)
C8: at (0.119, 0.086, 1.684); force (-0.241, -3.109, 1.614)
O9: at (0.157, 0.987, 2.734); force (0.228, -1.022, -0.388)
C10: at (0.144, 2.319, 2.463); force (-4.292, -1.175, 0.348)
F11: at (1.070, 2.648, 1.678); force (2.252, 1.429, -0.975)
F12: at (0.120, 2.918, 3.630); force (0.922, 0.460, 0.018)
F13: at (-1.056, 2.654, 1.870); force (0.992, -0.128, 0.289)
N14: at (0.031, 0.413, 0.460); force (-0.445, 3.175, 0.665)
H15: at (-0.208, 1.907, -1.437); force (-0.005, 0.544, -0.208)
H16: at (-0.319, 1.417, -3.239); force (-0.071, 0.423, -1.196)
H17: at (-0.201, -0.790, -3.935); force (-0.456, 1.095, -1.623)
H18: at (0.795, -1.786, -2.884); force (-1.635, 0.669, -0.283)
H19: at (-0.987, -1.873, -2.724); force (-0.084, -0.087, -0.483)
H20: at (0.251, -3.286, 1.273); force (0.166, -1.811, 0.091)
H21: at (0.288, -1.565, 3.090); force (-0.263, -0.173, 0.300)

FC(F)(F)OCC[C@H](Cl)C1CCC1

Energy above the relaxed shape: 2.247 eV

F1: at (3.848, -2.353, 0.354); force (-0.003, 0.003, 0.000)
C2: at (3.928, -1.043, 0.608); force (0.008, -0.037, 0.003)
F3: at (4.862, -0.553, -0.217); force (0.010, 0.007, -0.009)
F4: at (4.351, -0.886, 1.850); force (0.000, 0.009, 0.001)
O5: at (2.754, -0.419, 0.479); force (-0.021, 0.018, -0.003)
C6: at (2.147, -0.518, -0.825); force (-0.013, 0.012, 0.020)
C7: at (0.860, 0.267, -0.764); force (-0.009, -0.007, -0.063)
C8: at (-0.148, -0.261, 0.242); force (0.105, -0.121, 0.242)
Cl9: at (-0.634, -1.931, -0.233); force (0.045, -0.001, 0.040)
C10: at (-1.355, 0.646, 0.347); force (1.442, -1.690, 2.564)
C11: at (-2.352, 0.592, -0.665); force (1.979, 7.918, -7.860)
C12: at (-3.465, 0.961, 0.137); force (-2.474, -1.084, 2.191)
C13: at (-2.585, 0.243, 1.185); force (-0.315, -0.197, 2.588)
H14: at (2.823, -0.094, -1.565); force (0.001, 0.000, 0.003)
H15: at (1.961, -1.566, -1.052); force (0.006, -0.007, -0.005)
H16: at (0.408, 0.271, -1.757); force (0.014, 0.025, 0.011)
H17: at (1.090, 1.301, -0.498); force (-0.009, 0.007, -0.007)
H18: at (0.318, -0.379, 1.218); force (0.056, -0.002, -0.005)
H19: at (-0.987, 1.618, 0.686); force (-0.273, 0.106, -0.455)
H20: at (-2.367, -0.074, -1.447); force (-0.258, -2.318, -0.918)
H21: at (-2.099, 1.683, -1.528); force (-0.545, -2.614, 1.586)
H22: at (-3.646, 1.998, 0.413); force (0.410, 0.016, -0.412)
H23: at (-4.408, 0.494, -0.135); force (-0.141, 0.003, 0.250)
H24: at (-2.627, 0.584, 2.216); force (-0.032, -0.047, 0.240)
H25: at (-2.737, -0.834, 1.151); force (0.018, 0.001, -0.002)

CC(=O)C/C=N\N

Energy above the relaxed shape: 0.485 eV

C1: at (1.812, 0.141, -1.228); force (0.003, 0.014, 0.021)
C2: at (0.849, -0.504, -0.272); force (0.054, 0.013, 0.025)
O3: at (1.218, -1.038, 0.756); force (-0.036, -0.004, 0.016)
C4: at (-0.625, -0.415, -0.615); force (-0.198, 0.160, 0.326)
C5: at (-1.219, 0.812, 0.034); force (-1.207, 0.768, 3.981)
N6: at (-1.582, 0.916, 1.391); force (1.262, 0.579, -6.791)
N7: at (-1.357, -0.200, 2.062); force (0.112, -0.853, 2.022)
H8: at (1.508, 1.170, -1.417); force (0.002, 0.000, -0.002)
H9: at (2.820, 0.115, -0.824); force (-0.015, -0.001, 0.000)
H10: at (1.780, -0.385, -2.182); force (0.000, -0.011, -0.009)
H11: at (-1.127, -1.303, -0.226); force (0.006, -0.064, -0.002)
H12: at (-0.763, -0.355, -1.693); force (-0.022, 0.027, 0.029)
H13: at (-1.413, 1.688, -0.570); force (-0.031, 0.010, 0.233)
H14: at (-0.498, -0.710, 1.883); force (0.033, 0.009, -0.199)
H15: at (-1.433, 0.077, 3.026); force (0.035, -0.645, 0.351)

N#C/C=C\CCl

Energy above the relaxed shape: 0.741 eV

N1: at (2.573, -0.267, -1.238); force (0.835, -0.170, 0.148)
C2: at (1.432, -0.118, -1.210); force (-2.112, 0.473, -0.583)
C3: at (-0.026, 0.121, -1.302); force (3.632, -0.950, 6.684)
C4: at (-0.735, 0.178, -0.151); force (-3.342, 0.274, -3.339)
C5: at (-0.253, 0.027, 1.168); force (-0.330, 2.437, 3.543)
Cl6: at (-1.076, -1.281, 2.054); force (0.173, -0.136, -0.154)
H7: at (-0.399, 0.230, -2.182); force (-2.336, 0.664, -5.254)
H8: at (-1.881, 0.313, -0.263); force (2.064, -0.151, 0.187)
H9: at (-0.468, 0.990, 1.822); force (0.245, -1.778, -1.428)
H10: at (0.798, -0.063, 1.194); force (1.169, -0.662, 0.196)

O=[N+]([O-])C[C@H](F)CF

Energy above the relaxed shape: 5.147 eV

O1: at (2.513, 0.384, 1.127); force (-4.058, -4.325, -0.659)
N2: at (1.468, -0.831, 1.029); force (11.575, 2.520, 8.419)
O3: at (1.705, -1.826, 1.761); force (-1.234, 2.517, -2.346)
C4: at (0.523, -0.625, 0.185); force (-10.151, -3.378, 0.736)
C5: at (-0.397, 0.634, 0.216); force (4.686, -0.243, -6.622)
F6: at (-0.806, 1.066, 1.344); force (-1.600, 0.173, 3.212)
C7: at (-1.509, 0.615, -1.017); force (5.280, 2.580, 3.638)
F8: at (-2.240, -0.407, -0.981); force (-3.387, -4.391, -0.025)
H9: at (0.882, -0.986, -0.697); force (0.264, -0.199, -3.195)
H10: at (-0.215, -1.573, 0.645); force (1.284, 2.078, -1.855)
H11: at (0.464, 1.291, -0.140); force (-1.509, 0.548, 0.135)
H12: at (-0.955, 0.680, -1.921); force (0.302, 0.452, -0.837)
H13: at (-1.976, 1.476, -0.650); force (-1.452, 1.669, -0.602)

C=C(/C=C/C(C)(C)C)S(C)(=O)=O

Energy above the relaxed shape: 1.856 eV

C1: at (-0.818, -1.653, 2.800); force (1.661, -2.398, 1.812)
C2: at (-0.140, -1.327, 1.689); force (0.745, -2.210, 1.426)
C3: at (-0.548, -0.356, 0.780); force (-3.929, 2.842, 1.526)
C4: at (-0.190, 0.006, -0.420); force (3.044, -2.128, -1.455)
C5: at (-0.609, 1.073, -1.319); force (-1.941, -0.136, -1.995)
C6: at (-1.092, 0.388, -2.614); force (0.525, -2.318, -0.516)
C7: at (-1.835, 1.876, -0.834); force (2.461, -2.064, 4.335)
C8: at (0.580, 1.933, -1.667); force (-2.522, 1.917, -0.464)
S9: at (1.354, -2.233, 1.417); force (0.224, 4.846, 2.834)
C10: at (2.561, -0.905, 1.632); force (-1.490, -0.822, -4.088)
O11: at (1.531, -3.150, 2.444); force (0.499, -2.269, 2.252)
O12: at (1.399, -2.590, 0.104); force (0.113, -2.049, -5.616)
H13: at (-1.748, -1.191, 3.077); force (-0.178, 0.114, 0.023)
H14: at (-0.341, -2.516, 3.511); force (-1.444, 2.347, -1.835)
H15: at (-1.423, 0.192, 1.262); force (0.985, -0.301, -0.775)
H16: at (0.626, -0.667, -0.833); force (-0.848, 1.058, 0.125)
H17: at (-1.395, 1.021, -3.431); force (-0.090, 0.835, 0.044)
H18: at (-0.255, -0.245, -3.071); force (-1.083, 0.556, 0.741)
H19: at (-1.974, -0.278, -2.403); force (0.932, 0.449, -0.151)
H20: at (-2.107, 2.590, -1.497); force (-0.936, 2.168, -1.876)
H21: at (-1.519, 2.295, 0.171); force (-0.427, 0.315, -1.125)
H22: at (-2.642, 1.218, -0.517); force (-0.165, -0.118, -0.635)
H23: at (0.834, 2.455, -0.794); force (1.024, 0.743, 1.156)
H24: at (0.255, 2.696, -2.394); force (-0.162, -0.031, 0.282)
H25: at (1.369, 1.499, -2.168); force (1.755, -1.560, -0.459)
H26: at (2.531, -0.660, 2.587); force (-0.245, 1.568, 4.323)
H27: at (3.493, -1.334, 1.436); force (1.480, -0.740, -0.525)
H28: at (2.361, -0.075, 0.921); force (0.013, -0.610, 0.635)

CC#Cc1ccc(CO)[nH]1

Energy above the relaxed shape: 1.419 eV

C1: at (-3.910, 1.074, -1.545); force (1.276, 1.897, 1.416)
C2: at (-2.510, 0.976, -0.998); force (-10.573, 1.082, -4.166)
C3: at (-1.472, 0.805, -0.590); force (9.228, -2.008, 3.611)
C4: at (-0.157, 0.567, -0.128); force (1.705, 0.589, 1.224)
C5: at (0.904, 1.464, 0.002); force (-0.780, 2.565, -1.392)
C6: at (1.991, 0.822, 0.557); force (3.621, 2.229, 0.237)
C7: at (1.600, -0.421, 0.815); force (2.892, -2.713, 1.421)
C8: at (2.338, -1.579, 1.334); force (0.617, -1.065, 1.634)
O9: at (2.301, -2.753, 0.542); force (-1.163, -0.625, 1.690)
N10: at (0.370, -0.587, 0.488); force (-7.515, -2.831, -2.302)
H11: at (-3.919, 1.791, -2.380); force (-0.171, -0.634, 0.151)
H12: at (-4.334, 0.129, -1.751); force (-0.101, -0.997, -0.701)
H13: at (-4.556, 1.490, -0.753); force (0.249, 0.056, -0.294)
H14: at (0.957, 2.536, -0.311); force (-0.515, -1.248, 0.199)
H15: at (3.065, 1.213, 0.717); force (-2.171, -0.610, -0.260)
H16: at (1.897, -1.943, 2.286); force (0.183, 0.451, -0.407)
H17: at (3.378, -1.340, 1.560); force (-0.046, 0.361, -0.057)
H18: at (2.624, -2.572, -0.298); force (0.910, 0.577, -2.256)
H19: at (-0.231, -1.533, 0.469); force (2.356, 2.922, 0.250)

COP(=O)(/C=C/Cl)OC

Energy above the relaxed shape: 8.285 eV

C1: at (1.890, 0.832, -1.028); force (-2.287, 2.896, -9.825)
O2: at (0.568, 0.903, -0.809); force (-5.133, -1.327, 4.162)
P3: at (-0.214, -0.324, 0.100); force (-2.187, 0.737, -9.472)
O4: at (0.070, -1.578, -0.725); force (-0.498, 2.003, 3.000)
C5: at (0.040, -0.087, 1.681); force (5.739, -5.468, 6.959)
C6: at (0.918, -1.398, 2.051); force (-9.225, 18.059, 8.176)
Cl7: at (1.468, -1.460, 3.652); force (0.128, 0.034, 0.697)
O8: at (-1.757, 0.200, 0.065); force (0.262, 0.347, -0.140)
C9: at (-2.723, 0.440, -1.063); force (8.365, -6.929, -2.049)
H10: at (2.499, 0.785, -0.262); force (3.186, -0.219, 3.651)
H11: at (1.872, 1.885, -1.771); force (1.641, -2.283, 2.423)
H12: at (1.942, 0.129, -1.906); force (1.317, -0.203, 1.411)
H13: at (0.074, 0.604, 2.608); force (-0.612, -0.933, -2.312)
H14: at (1.268, -2.061, 1.652); force (5.880, -12.716, -9.164)
H15: at (-2.196, 1.043, -1.731); force (-0.394, 1.685, -0.882)
H16: at (-2.470, -0.873, -1.773); force (-1.427, 3.585, 1.724)
H17: at (-3.596, 0.470, -0.635); force (-4.755, 0.730, 1.639)